## Bonds broken and formed, calculated (gas phase, 298.15 K, bond dissociation enthalpies in kcal/mol, ±0.5 kcal/mol)

S=C(Br)Cc1ccccc1 + C -> Cc1ccccc1 + CC(=S)Br
Broken: C-C in S=C(Br)Cc1ccccc1 87.0, C-H in C 104.7
Formed: C-C in Cc1ccccc1 103.0, C-H in CC(=S)Br 86.4
ΔH = 191.7 - 189.4 = 2.3 kcal/mol